Bonds broken and formed (computed, gas phase, 298.15 K, bond dissociation enthalpies in kJ/mol, ±2 kJ/mol):

Nc1ccc(C2CCO2)cc1 + hydrogen chloride (Cl) → Nc1ccc(C2CCO2)cc1Cl + hydrogen ([H][H])
Broken: C-H in Nc1ccc(C2CCO2)cc1 472.8, Cl-H in hydrogen chloride (Cl) 431.1
Formed: C-Cl in Nc1ccc(C2CCO2)cc1Cl 412.0, H-H in hydrogen ([H][H]) 435.4
ΔH = 903.9 - 847.4 = 56.5 kJ/mol

OCC1CCO1 + water (O) → OC(O)C1CCO1 + hydrogen ([H][H])
Broken: C-H in OCC1CCO1 393.4, O-H in water (O) 496.4
Formed: C-O in OC(O)C1CCO1 408.4, H-H in hydrogen ([H][H]) 435.4
ΔH = 889.8 - 843.8 = 46.0 kJ/mol